Reaction energies, computed (isolated molecules, 298.15 K, ±3 kJ/mol)

reaction                                                                     type                                                reaction enthalpy (kJ/mol)  ΔG (kJ/mol)
NC(=O)CC(=O)OCC(F)(F)F + ClCl = NC(=O)C(Cl)C(=O)OCC(F)(F)F + Cl              chlorination of a saturated carbon                  -94                         -92
NC(=O)CC(=O)OCC(F)(F)F + O = NC(=O)CC(=O)O + OCC(F)(F)F                      hydrolysis of the C(=O)-O bond                      5                           -3
NC(=O)CC(=O)OCC(F)(F)F + C = CCOC(=O)CC(N)=O + FC(F)F                        exchange of groups with methane                     12                          4
NC(=O)CC(=O)OCC(F)(F)F + ClCl = NC(=O)CC(=O)OC(Cl)C(F)(F)F + Cl              chlorination of a saturated carbon                  -106                        -103
NC(=O)CC(=O)OCC(F)(F)F + O = N + O=C(O)CC(=O)OCC(F)(F)F                      hydrolysis of the C(=O)-N bond                      14                          14
NC(=O)CC(=O)OCC(F)(F)F + C = CC(F)(F)F + COC(=O)CC(N)=O                      exchange of groups with methane                     -10                         -17
CC(=O)C(C#N)CCN + O = CC(O)(O)C(C#N)CCN                                      hydration of the carbonyl group                     -18                         28
CC(=O)C(C#N)CCN + ClCl = N#CC(CCN)C(=O)CCl + Cl                              chlorination of a saturated carbon                  -101                        -97
CC(=O)C(C#N)CCN + C#N = CC(O)(C#N)C(C#N)CCN                                  addition of hydrogen cyanide to the carbonyl group  -29                         16
CC(=O)C(C#N)CCN + CN = CN=C(C)C(C#N)CCN + O                                  imine formation with methylamine                    -1                          2
CC(=O)C(C#N)CCN + C = CC#N + CC(=O)CCCN                                      exchange of groups with methane                     7                           0
CC(=O)C(C#N)CCN + C = CC(C)=O + N#CCCCN                                      exchange of groups with methane                     11                          -3
CC(=O)C(C#N)CCN + CO = COC(C)(O)C(C#N)CCN                                    addition of methanol to the carbonyl group          -34                         20
CC(=O)C(C#N)CCN + [H][H] = CC(O)C(C#N)CCN                                    hydrogenation of the C=O bond                       -59                         -20
CP(C)C(Cc1cccs1)=NO + [H][H] = CP(C)C(Cc1cccs1)NO                            hydrogenation of the C=N bond                       -57                         -19
CP(C)C(Cc1cccs1)=NO + C = CCc1cccs1 + CP(C)C=NO                              exchange of groups with methane                     30                          16
CP(C)C(Cc1cccs1)=NO + ClCl = CP(C)C(=NO)C(Cl)c1cccs1 + Cl                    chlorination of a saturated carbon                  -108                        -104
CP(C)C(Cc1cccs1)=NO + ClCl = CP(CCl)C(Cc1cccs1)=NO + Cl                      chlorination of a saturated carbon                  -109                        -105
CP(C)C(Cc1cccs1)=NO + C = CC(=NO)P(C)C + Cc1cccs1                            exchange of groups with methane                     8                           -6
CP(C)C(Cc1cccs1)=NO + O[N+](=O)[O-] = CP(C)C(Cc1sccc1[N+](=O)[O-])=NO + O    nitration of the aromatic ring with nitric acid     -117                        -109
CP(C)C(Cc1cccs1)=NO + O[N+](=O)[O-] = CP(C)C(Cc1ccc([N+](=O)[O-])s1)=NO + O  nitration of the aromatic ring with nitric acid     -113                        -107
CP(C)C(Cc1cccs1)=NO + ClCl = CP(C)C(Cc1ccc(Cl)s1)=NO + Cl                    chlorination of the aromatic ring                   -108                        -106
C[Si](C)(C)CC#CF + ClCl = C[Si](C)(C)C(Cl)C#CF + Cl                          chlorination of a saturated carbon                  -107                        -104
C[Si](C)(C)CC#CF + ClCl = C[Si](C)(CCl)CC#CF + Cl                            chlorination of a saturated carbon                  -107                        -104
C[Si](C)(C)CC#CF + [H][H] = C[Si](C)(C)CC=CF                                 hydrogenation of the C#C bond to C=C                -239                        -200
C[Si](C)(C)CC#CF + C = CC#CF + C[Si](C)(C)C                                  exchange of groups with methane                     9                           9
C[Si](C)(C)CC#CF + C = C#CF + CC[Si](C)(C)C                                  exchange of groups with methane                     38                          35
CC(C)COC(=O)CC(C)(C)C + ClCl = CC(C)COC(=O)CC(C)(C)CCl + Cl                  chlorination of a saturated carbon                  -122                        -120
CC(C)COC(=O)CC(C)(C)C + C = CC(=O)OCC(C)C + CC(C)(C)C                        exchange of groups with methane                     8                           0
CC(C)COC(=O)CC(C)(C)C + C = CC(C)C + COC(=O)CC(C)(C)C                        exchange of groups with methane                     24                          16
CC(C)COC(=O)CC(C)(C)C + ClCl = CC(CCl)COC(=O)CC(C)(C)C + Cl                  chlorination of a saturated carbon                  -122                        -118
CC(C)COC(=O)CC(C)(C)C + O = CC(C)(C)CC(=O)O + CC(C)CO                        hydrolysis of the C(=O)-O bond                      22                          13
CC(C)(C)C1COC1=O + C = CC(C)C + CC1COC1=O                                    exchange of groups with methane                     24                          15
CC(C)(C)C1COC1=O + ClCl = CC(C)(C)C1(Cl)COC1=O + Cl                          chlorination of a saturated carbon                  -113                        -109
CC(C)(C)C1COC1=O + ClCl = CC(C)(CCl)C1COC1=O + Cl                            chlorination of a saturated carbon                  -119                        -116
CC(C)(C)C1COC1=O + C = CC + CC(C)C1COC1=O                                    exchange of groups with methane                     22                          15
CC1CC2CCCC1C2 + ClCl = CC1CC2CCCC1(Cl)C2 + Cl                                chlorination of a saturated carbon                  -141                        -137
CC1CC2CCCC1C2 + ClCl = CC1CC2CCCC1C2Cl + Cl                                  chlorination of a saturated carbon                  -133                        -130
NCC(O)C(O)CCl + ClCl = NCC(O)C(O)(Cl)CCl + Cl                                chlorination of a saturated carbon                  -136                        -132
NCC(O)C(O)CCl + ClCl = NC(Cl)C(O)C(O)CCl + Cl                                chlorination of a saturated carbon                  -133                        -130
NCC(O)C(O)CCl = NCC(O)C=CCl + O                                              loss of water                                       59                          10
NCC(O)C(O)CCl + C = CC(O)CCl + NCCO                                          exchange of groups with methane                     31                          21
NCC(O)C(O)CCl = C=C(O)C(O)CN + Cl                                            loss of hydrogen chloride                           44                          1
NCC(O)C(O)CCl = NCC(O)C(=O)CCl + [H][H]                                      loss of hydrogen from the alcohol                   78                          41
NCC(O)C(O)CCl = NCC(=O)C(O)CCl + [H][H]                                      loss of hydrogen from the alcohol                   82                          41
NCC(O)C(O)CCl = NC=CC(O)CCl + O                                              loss of water                                       38                          -10